## Dissociation curves of C/N=C/CBr and FC(F)F, N···C (computed, gas phase, molecules kept rigid in the shapes that they have in contact, zero with the same shapes far apart, from a machine-learned potential, ±0.1 kcal/mol)

distance (Å): energy (kcal/mol)
2.94: -1.9
3.14: -4.0
3.34: -4.5
3.54: -4.2
3.74: -3.7
4.04: -2.8
4.34: -2.1
4.84: -1.3
5.34: -0.8
6.34: -0.4
7.34: -0.2
9.34: -0.1